Bond strengths, calculated (gas phase, 298.15 K, some bonds left out, ±0.5 kcal/mol)

C=CC(O)C(=O)OCS:

bond	radicals formed	bond dissociation enthalpy (kcal/mol)
C-H	C=C[C](O)C(=O)OCS + hydrogen atom ([H])	74.3
C-S	[CH2]OC(=O)C(O)C=C + sulfanyl radical ([SH])	74.9
C-C	C=C[CH]O + O=[C]OCS	75.0
C-O	C=C[CH]C(=O)OCS + hydroxyl radical ([OH])	76.7
C-C	vinyl radical ([CH]=C) + O=C([CH]O)OCS	85.5
C-O	C=CC(O)C([O])=O + [CH2]S	86.1
S-H	C=CC(O)C(=O)OC[S] + hydrogen atom ([H])	88.9
C-H	C=CC(O)C(=O)O[CH]S + hydrogen atom ([H])	97.3
C-H	C=[C]C(O)C(=O)OCS + hydrogen atom ([H])	110.6
O-H	C=CC([O])C(=O)OCS + hydrogen atom ([H])	111.3
C-H	[CH]=CC(O)C(=O)OCS + hydrogen atom ([H])	112.2

CC(C)CCC(C)Cl:

bond	radicals formed	bond dissociation enthalpy (kcal/mol)
C-Cl	C[CH]CCC(C)C + chlorine atom ([Cl])	85.7
C-C	isopropyl radical (C[CH]C) + [CH2]CC(C)Cl	87.4
C-C	[CH2]CC(C)C + C[CH]Cl	88.0
C-C	methyl radical ([CH3]) + C[CH]CCC(C)Cl	88.1
C-C	CC(C)CC[CH]Cl + methyl radical ([CH3])	88.6
C-C	[CH2]C(C)C + [CH2]C(C)Cl	89.0
C-H	C[C](Cl)CCC(C)C + hydrogen atom ([H])	96.0
C-H	C[C](C)CCC(C)Cl + hydrogen atom ([H])	96.4
C-H	CC(Cl)[CH]CC(C)C + hydrogen atom ([H])	97.4
C-H	CC(C)[CH]CC(C)Cl + hydrogen atom ([H])	99.2
C-H	[CH2]C(C)CCC(C)Cl + hydrogen atom ([H])	101.5
C-H	[CH2]C(Cl)CCC(C)C + hydrogen atom ([H])	101.6

N=C(Br)CO:

bond	radicals formed	bond dissociation enthalpy (kcal/mol)
C-Br	N=[C]CO + bromine atom ([Br])	72.9
C-H	N=C(Br)[CH]O + hydrogen atom ([H])	81.7
C-O	[CH2]C(=N)Br + hydroxyl radical ([OH])	87.4
C-C	N=[C]Br + [CH2]O	89.0
N-H	[N]=C(Br)CO + hydrogen atom ([H])	96.1
O-H	N=C(Br)C[O] + hydrogen atom ([H])	109.3

C=C(C)CP[N+](=O)[O-]:

bond	radicals formed	bond dissociation enthalpy (kcal/mol)
N-P	C=C(C)C[PH] + O=[N+][O-]	47.2
C-P	[CH2]C(=C)C + O=[N+]([O-])[PH]	63.7
P-H	C=C(C)C[P][N+](=O)[O-] + hydrogen atom ([H])	80.8
C-H	C=C(C)[CH]P[N+](=O)[O-] + hydrogen atom ([H])	87.2
C-H	[CH2]C(=C)CP[N+](=O)[O-] + hydrogen atom ([H])	88.7
C-C	C=[C]C + [CH2]P[N+](=O)[O-]	96.3
C-C	C=[C]CP[N+](=O)[O-] + methyl radical ([CH3])	100.0
C-H	[CH]=C(C)CP[N+](=O)[O-] + hydrogen atom ([H])	112.4

CCCS(=O)(=O)NCC:

bond	radicals formed	bond dissociation enthalpy (kcal/mol)
N-S	CCC[S](=O)=O + CC[NH]	74.3
C-S	[CH2]CC + CCN[S](=O)=O	74.4
C-C	[CH2]NS(=O)(=O)CCC + methyl radical ([CH3])	85.4
C-N	CCCS([NH])(=O)=O + ethyl radical ([CH2]C)	88.0
C-C	methyl radical ([CH3]) + [CH2]CS(=O)(=O)NCC	89.3
C-C	ethyl radical ([CH2]C) + [CH2]S(=O)(=O)NCC	91.9
C-H	C[CH]NS(=O)(=O)CCC + hydrogen atom ([H])	95.3
C-H	C[CH]CS(=O)(=O)NCC + hydrogen atom ([H])	97.5
C-H	CC[CH]S(=O)(=O)NCC + hydrogen atom ([H])	100.3
N-H	CCCS(=O)(=O)[N]CC + hydrogen atom ([H])	100.4
C-H	[CH2]CCS(=O)(=O)NCC + hydrogen atom ([H])	101.7
C-H	[CH2]CNS(=O)(=O)CCC + hydrogen atom ([H])	102.3

O=C1NCC1C(F)(F)F:

bond	radicals formed	bond dissociation enthalpy (kcal/mol)
C-C	O=C1[CH]CN1 + F[C](F)F	98.4
C-H	O=C1N[CH]C1C(F)(F)F + hydrogen atom ([H])	98.8
C-H	O=C1NC[C]1C(F)(F)F + hydrogen atom ([H])	104.1
N-H	O=C1[N]CC1C(F)(F)F + hydrogen atom ([H])	109.3
C-F	O=C1NCC1[C](F)F + fluorine atom ([F])	126.5

CCN=CCF:

bond	radicals formed	bond dissociation enthalpy (kcal/mol)
C-N	ethyl radical ([CH2]C) + [N]=CCF	76.4
C-C	methyl radical ([CH3]) + [CH2]N=CCF	78.4
C-H	C[CH]N=CCF + hydrogen atom ([H])	85.2
C-H	CCN=C[CH]F + hydrogen atom ([H])	87.4
C-C	[CH]=NCC + [CH2]F	89.8
C-H	CCN=[C]CF + hydrogen atom ([H])	97.4
C-F	[CH2]C=NCC + fluorine atom ([F])	99.4
C-H	[CH2]CN=CCF + hydrogen atom ([H])	102.3

OCc1cc[nH]c1O:

bond	radicals formed	bond dissociation enthalpy (kcal/mol)
O-H	[O]c1[nH]ccc1CO + hydrogen atom ([H])	68.4
N-H	OCC1=C(O)[N]C=C1 + hydrogen atom ([H])	83.0
C-O	hydroxyl radical ([OH]) + [CH2]c1cc[nH]c1O	84.4
C-H	O[CH]c1cc[nH]c1O + hydrogen atom ([H])	86.3
O-H	[O]Cc1cc[nH]c1O + hydrogen atom ([H])	103.9
C-C	[CH2]O + Oc1[c]cc[nH]1	109.6
C-H	OCc1[c]c[nH]c1O + hydrogen atom ([H])	119.1
C-O	OCc1[c][nH]cc1 + hydroxyl radical ([OH])	119.2
C-H	OCc1c[c][nH]c1O + hydrogen atom ([H])	119.7